Geometry, calculated (gas phase, Å, at the energy minimum)

N#C[C@@H]1CC[C@@H]2[C@H](CC[C@@H]3CCc4cn[nH]c43)[C@@H](O)NC[C@@H]2N1, C17H25N5O:

Rotational constants (GHz): 0.538, 0.137, 0.121

48
N#C[C@@H]1CC[C@@H]2[C@H](CC[C@@H]3CCc4cn[nH]c43)[C@@H](O)NC[C@@H]2N1 C17H25N5O
H 2.14 -2.10 2.84
H -2.32 1.87 0.55
H -1.10 -0.14 -4.11
H -0.02 0.05 3.98
N 0.30 -0.18 3.05
H -3.13 1.69 -4.64
C 2.58 -0.44 0.80
H 3.64 -1.78 -0.53
H -1.15 -0.33 -1.73
C 0.07 0.90 2.13
C 1.11 -0.78 0.53
H 1.47 1.94 -0.08
H 1.02 0.63 -2.10
C -0.26 -1.44 2.57
C 0.65 -1.95 1.46
H -5.33 2.57 -2.06
N 4.65 -4.48 2.16
H 2.34 -3.49 0.30
N 1.76 -2.67 2.09
C -3.31 1.63 -2.46
C 3.47 -1.65 0.54
H 0.80 1.69 2.33
H 0.36 2.24 -2.27
H 1.04 -1.12 -0.50
C -1.43 0.76 -3.60
C 3.83 -3.82 1.70
H 4.45 -1.50 1.00
C -2.95 1.03 -3.78
H -0.84 0.04 0.46
H -1.27 2.07 2.99
H 2.69 -0.11 1.83
H -0.87 1.60 -4.02
C 0.16 0.41 0.69
H -1.29 -1.33 2.20
C 0.45 1.59 -0.24
C -1.12 0.71 -2.07
O -1.25 1.48 2.23
C -2.32 1.44 -1.54
N -2.77 1.89 -0.35
H -3.49 0.11 -3.96
H 0.10 -2.68 0.86
H -0.27 -2.16 3.38
C 0.25 1.30 -1.73
C -4.36 2.24 -1.74
N -4.02 2.40 -0.46
C 2.81 -2.93 1.11
H -0.20 2.41 0.04
H 2.90 0.38 0.16

N#C[C@@H]1CC[C@@H]2[C@@H](CS[C@@H]3CCCSC3)CC[C@@H]21, C15H23NS2:

Rotational constants (GHz): 0.721, 0.150, 0.144

41
N#C[C@@H]1CC[C@@H]2[C@@H](CS[C@@H]3CCCSC3)CC[C@@H]21 C15H23NS2
H 2.69 -1.18 1.48
C 1.11 2.57 -0.59
C -3.34 -1.61 1.44
C -4.64 -2.00 0.75
S -1.15 -0.08 1.77
H -3.27 0.44 0.79
C 0.66 1.25 0.05
H -1.61 -1.62 -0.72
H -5.10 -2.83 1.29
H 3.10 3.11 -1.35
H 1.16 3.34 0.18
C 2.17 -0.79 0.60
H -1.76 0.08 -1.15
H -1.38 1.88 0.43
H 2.52 -0.74 -1.54
H 3.59 -1.85 -0.70
H 3.65 2.09 0.74
C -2.27 -0.76 -0.68
H 4.72 0.01 0.42
C 4.86 0.60 -1.56
H -0.27 2.12 1.78
C -0.54 1.43 0.97
C 1.92 0.72 0.76
H 1.88 1.00 1.82
H 0.43 2.91 -1.37
C 3.12 1.43 0.06
C -2.63 -0.44 0.77
H 1.24 -1.34 0.50
C -4.43 -2.40 -0.70
S -3.74 -1.06 -1.69
H -5.34 -1.16 0.79
H -3.53 -1.36 2.48
H 0.40 0.55 -0.75
C 3.08 -0.90 -0.62
C 2.51 2.24 -1.09
H 2.44 1.62 -1.99
N 5.49 0.86 -2.49
H -5.37 -2.66 -1.18
C 4.05 0.27 -0.39
H -2.66 -2.48 1.45
H -3.77 -3.27 -0.77

N#C[C@@H]1CC[C@@H]2[C@@H](CS[C@H]3CCCSC3)CC[C@@H]21, C15H23NS2:

Rotational constants (GHz): 0.942, 0.138, 0.130

41
N#C[C@@H]1CC[C@@H]2[C@@H](CS[C@H]3CCCSC3)CC[C@@H]21 C15H23NS2
C 0.46 0.16 -1.08
H -1.67 1.70 -2.39
C 3.05 -0.18 -0.19
C -1.70 -1.02 -0.35
S 1.34 -0.27 0.44
H -4.22 -2.26 0.42
H -3.62 1.10 -1.02
C 3.75 1.86 1.19
H 2.77 1.93 1.66
H -1.19 1.06 -0.08
N -6.45 -0.15 -0.19
H -1.16 -0.54 1.73
C -3.13 -1.01 -0.98
C -5.41 -0.62 -0.01
C 3.94 -1.11 0.62
H -3.35 0.52 1.30
H 4.94 -1.12 0.18
H 0.64 -0.62 -1.83
H 4.77 1.49 3.06
H -1.12 -1.87 -0.70
C -3.25 0.33 -1.70
C -1.03 0.28 -0.83
C -3.33 -0.57 1.39
H -3.94 0.29 -2.55
H 0.86 1.10 -1.47
H -3.76 -0.83 2.36
H 4.15 2.87 1.09
H 2.94 1.88 -0.81
C -4.09 -1.19 0.22
C -1.91 -1.10 1.18
H 5.68 0.98 1.64
H -3.25 -1.83 -1.69
H 3.55 -2.13 0.61
H -1.86 -2.14 1.51
C 3.59 1.25 -0.20
H 4.57 1.23 -0.70
H -1.50 0.03 -2.92
H 3.01 -0.56 -1.22
C 4.68 1.04 2.08
C -1.81 0.66 -2.09
S 4.07 -0.64 2.35

N#C[C@@H]1CC[C@@H]2C[C@]2(C(=O)[C@@H](C#N)CNc2cccnc2)C1, C17H18N4O:

Rotational constants (GHz): 0.352, 0.284, 0.244

40
N#C[C@@H]1CC[C@@H]2C[C@]2(C(=O)[C@@H](C#N)CNc2cccnc2)C1 C17H18N4O
C 0.22 -0.76 -0.35
H 0.79 -0.49 0.53
H 0.04 -2.78 0.38
H -0.41 2.91 0.33
H -2.29 -3.22 -0.41
C -1.64 0.59 0.91
H -2.75 -2.79 -2.05
H -3.29 -1.01 -0.22
O -2.56 1.38 0.83
C 1.70 -2.63 -0.84
H -0.45 -3.80 -1.87
H -0.64 2.56 2.42
C -0.10 1.66 2.69
C -0.62 -2.75 -1.66
H -0.00 1.66 3.77
N 1.22 1.67 2.13
H 3.92 1.64 -1.53
C 2.72 1.62 0.25
C -1.93 0.07 -1.53
C -1.02 0.45 2.32
H -2.57 0.93 -1.52
C 1.48 1.97 0.80
C 1.98 2.53 -1.83
C -0.36 -0.82 2.60
C -1.21 -0.25 -0.24
H 1.87 1.03 2.56
H -0.40 -2.20 -2.58
H 0.71 -0.26 -1.19
C 0.57 2.61 -0.04
N 2.81 -2.87 -1.09
H 3.47 1.12 0.86
C -2.07 -2.54 -1.23
C 0.31 -2.27 -0.55
H -1.34 -0.08 -2.43
N 0.80 2.88 -1.32
C 2.97 1.91 -1.08
H -1.88 0.52 2.98
C -2.36 -1.13 -0.77
N 0.17 -1.82 2.85
H 2.14 2.75 -2.88

N#C[C@@H]1CC[C@H]2C[C@@]2(C(=O)[C@@H](C#N)CNc2cccnc2)C1, C17H18N4O:

Rotational constants (GHz): 0.347, 0.306, 0.214

40
N#C[C@@H]1CC[C@H]2C[C@@]2(C(=O)[C@@H](C#N)CNc2cccnc2)C1 C17H18N4O
C 2.07 0.71 -0.75
C -2.03 1.08 -0.63
H -1.30 2.54 -4.09
N 0.43 2.12 2.10
H -3.06 -0.52 -1.66
H -1.21 -1.61 -0.50
C -2.50 0.40 -1.76
H -2.77 -0.83 2.00
C 1.41 1.52 1.96
H 0.15 -0.26 -0.95
H 2.55 -2.13 -0.46
C -0.24 -1.45 1.46
H 0.84 -2.61 -0.83
H -2.60 0.43 -3.90
H -1.65 1.09 1.36
C 2.59 0.67 1.73
C 2.17 -0.79 1.87
C -2.24 0.93 -3.01
H 1.47 1.62 -0.79
C -1.45 -1.73 0.56
H 3.05 -1.41 1.72
H 3.96 0.18 0.19
C -1.32 2.28 -0.85
C 1.09 -1.15 0.86
N -1.07 2.78 -2.06
H 1.78 -0.99 2.86
C 3.15 0.89 0.32
N -2.23 0.64 0.67
H 2.53 0.60 -1.73
C 1.51 -1.87 -0.41
H 3.58 1.89 0.23
C -1.52 2.11 -3.12
O -0.42 -1.43 2.66
C 1.12 -0.44 -0.50
H -0.95 2.83 -0.00
C -1.90 -3.10 0.76
H -3.49 -1.00 0.41
N -2.27 -4.19 0.90
H 3.34 0.92 2.48
C -2.58 -0.73 0.94

N#C[C@@H]1CC[C@@H]2CC[C@@H](S(N)(=O)=O)C[C@@H]2C1, C11H18N2O2S:

Rotational constants (GHz): 0.977, 0.253, 0.227

34
N#C[C@@H]1CC[C@@H]2CC[C@@H](S(N)(=O)=O)C[C@@H]2C1 C11H18N2O2S
C -0.43 1.03 -2.82
H -2.46 0.63 -2.25
C 0.03 -0.43 -2.88
H -0.95 0.99 2.29
H -1.90 2.23 -1.80
C 0.52 -0.41 1.62
H 2.83 -0.59 4.02
H -0.03 -2.33 0.81
C -0.45 -1.33 0.88
C -1.29 0.65 -0.45
H 0.69 1.66 2.22
C -0.31 1.55 0.31
C 0.40 -0.94 -1.48
H -1.59 -1.41 -0.92
N 1.97 -0.09 3.85
C -0.78 -0.79 -0.52
N 2.06 -0.68 -4.51
C -0.03 1.01 1.71
S 0.82 -1.10 3.23
O 1.44 -2.38 3.04
C -1.60 1.18 -1.85
H 1.62 0.38 4.68
H -1.37 -1.39 1.46
H -0.74 2.56 0.38
O -0.36 -0.95 4.01
H -2.22 0.64 0.12
H 0.41 1.65 -2.51
H 0.63 1.65 -0.24
H 1.27 -0.37 -1.13
H -0.79 -1.04 -3.26
H 1.50 -0.41 1.14
C 1.15 -0.58 -3.80
H 0.71 -1.98 -1.53
H -0.72 1.37 -3.82